Calculated positions (Å), a relaxed molecule. Atoms in the order of the SMILES, hydrogens last

15
C6H8O
O -1.94 -3.38 -1.14
C -1.70 -2.27 -0.87
C -1.43 -1.03 -0.54
C -0.36 -0.68 0.47
C 0.72 0.18 -0.12
C 1.49 1.12 0.76
C 0.49 1.66 -0.23
H -1.98 -0.26 -1.05
H 0.07 -1.59 0.89
H -0.82 -0.14 1.31
H 1.27 -0.27 -0.94
H 2.54 1.27 0.56
H 1.22 1.14 1.81
H 0.87 2.19 -1.09
H -0.44 2.05 0.17

Bonds of each atom but hydrogen, with their lengths:
O1: C2 1.17
C2: O1 1.17, C3 1.31
C3: C2 1.31, C4 1.51, H8 1.07
C4: C3 1.51, C5 1.50, H9 1.09, H10 1.10
C5: C4 1.50, C6 1.50, C7 1.50, H11 1.09
C6: C5 1.50, C7 1.51, H12 1.08, H13 1.08
C7: C5 1.50, C6 1.51, H14 1.08, H15 1.08

Double bonds: O1=C2, C2=C3

SMILES: O=C=CCC1CC1